# Molecules in contact (calculated, gas phase, best geometry found, against the relaxed molecules far apart, ±0.4 kJ/mol)

| pair | binding energy (kJ/mol) | closest contact |
| --- | --- | --- |
| c1cc[nH]c1 with COC | 27 | H···O 1.91 Å |